Relaxed molecules, calculated positions (Å). Atoms in the order of the SMILES, hydrogens last

## CS(=O)(=O)c1ccc(OO)cc1

atom x y z
C1 1.036 0.698 -2.891
S2 0.114 1.674 -1.741
O3 0.925 2.802 -1.387
O4 -1.200 1.856 -2.284
C5 -0.019 0.633 -0.329
C6 0.995 0.642 0.628
C7 0.901 -0.190 1.728
C8 -0.215 -1.018 1.863
O9 -0.194 -1.794 2.990
O10 -1.368 -2.628 3.048
C11 -1.234 -1.028 0.921
C12 -1.126 -0.189 -0.184
H13 0.480 -0.209 -3.111
H14 2.008 0.472 -2.463
H15 1.144 1.310 -3.784
H16 1.837 1.310 0.513
H17 1.668 -0.205 2.489
H18 -1.752 -2.306 3.873
H19 -2.087 -1.671 1.048
H20 -1.911 -0.160 -0.928

## COCC(O)(O)c1ccc(F)cc1

atom x y z
C1 2.992 -0.388 -2.144
O2 1.686 0.139 -2.332
C3 1.046 0.534 -1.139
C4 0.186 -0.601 -0.578
O5 1.085 -1.559 -0.052
O6 -0.573 -1.155 -1.613
C7 -0.753 -0.084 0.489
C8 -2.067 0.262 0.183
C9 -2.909 0.780 1.161
C10 -2.408 0.952 2.439
F11 -3.216 1.453 3.389
C12 -1.108 0.624 2.774
C13 -0.281 0.103 1.787
H14 2.973 -1.306 -1.561
H15 3.391 -0.584 -3.135
H16 3.628 0.345 -1.642
H17 0.387 1.363 -1.389
H18 1.766 0.859 -0.384
H19 0.556 -2.325 0.191
H20 0.013 -1.169 -2.381
H21 -2.434 0.111 -0.821
H22 -3.933 1.043 0.948
H23 -0.761 0.773 3.786
H24 0.735 -0.174 2.027

## CCBC[S@@](C)=O

atom x y z
C1 2.175 0.990 0.826
C2 1.913 -0.403 0.261
B3 0.592 -0.641 -0.528
C4 -0.463 0.491 -0.769
S5 -2.087 -0.076 -1.294
C6 -2.490 -0.930 0.235
O7 -2.978 1.106 -1.349
H8 1.401 1.280 1.537
H9 3.132 1.043 1.342
H10 2.185 1.741 0.036
H11 2.733 -0.715 -0.398
H12 1.942 -1.157 1.059
H13 0.392 -1.727 -0.989
H14 -0.601 1.181 0.067
H15 -0.095 1.096 -1.608
H16 -3.512 -1.286 0.136
H17 -2.422 -0.220 1.058
H18 -1.816 -1.774 0.379